# Geometry, computed (isolated molecules, Å, at the energy minimum)

19
C6H9FO3
H -1.7177 -2.9124 -1.2912
H 0.7814 -0.4860 1.8493
C 0.3271 -0.3555 0.8744
H 1.9434 -1.7849 -0.3983
C 0.0467 0.8743 0.4373
C 0.0870 -1.6102 0.0944
O 0.8617 1.9542 2.3956
H -0.4070 1.0382 -0.5272
H -0.6873 3.8926 1.4371
H -0.1175 -3.1298 -2.0372
O 1.2754 -2.3604 -0.0138
H -1.3167 -2.0580 -2.7966
C 0.3621 2.0419 1.2931
C -0.9210 -2.4182 -1.8529
C 0.0430 3.4308 0.7741
H 0.9566 4.0229 0.7771
H -0.5980 -2.2689 0.6391
F -0.4711 3.4117 -0.5068
O -0.4480 -1.2822 -1.1476

Structure: CO[C@@H](O)/C=C/C(=O)CF

19
C6H9FO3
C -1.0085 -1.5999 0.2582
H -1.8882 -3.5398 0.2079
C -2.0077 -2.6165 0.7730
C 0.0172 -1.0896 1.1786
H 1.8117 3.8643 -0.6943
H 0.5540 -0.4151 -1.7129
F -1.8407 -2.8909 2.1139
H 1.7008 2.6353 -1.9766
C 0.7613 -0.0038 0.9216
C 1.2713 2.9901 -1.0422
C 0.6614 0.8623 -0.3043
H -3.0115 -2.2255 0.6147
H 1.5057 0.3129 1.6411
H 0.2217 3.2514 -1.2031
H 0.1464 -1.6231 2.1080
O 1.2151 0.2305 -1.4353
H -0.3870 1.1169 -0.5115
O 1.3881 2.0097 -0.0244
O -1.1110 -1.2692 -0.9124

Structure: CO[C@@H](O)/C=C\C(=O)CF